**Calculated deprotonation enthalpies (gas phase, 298.15 K, from a machine-learned potential, ±2 kJ/mol)**

Nc1ccc(C(F)(F)F)cc1

ion formed               atom  deprotonation enthalpy (kJ/mol)
[NH-]c1ccc(C(F)(F)F)cc1  N     1484

CCOC(=S)CC=O

ion formed        atom  deprotonation enthalpy (kJ/mol)
CCOC(=S)[CH-]C=O  C     1384

CC(C=[N+]=[N-])CCS(C)(=O)=O

ion formed                        atom  deprotonation enthalpy (kJ/mol)
CC(C=[N+]=[N-])C[CH-]S(C)(=O)=O   C     1513
[CH2-]S(=O)(=O)CCC(C)C=[N+]=[N-]  C     1519